Computed deprotonation enthalpy by substituent (isolated molecules, 298.15 K, ±2 kJ/mol)

| substituent | molecule | product | deprotonation enthalpy (kJ/mol) |
| --- | --- | --- | --- |
| acetyl | CC(=O)c1ccc2c(CN)c[nH]c2c1 | CC(=O)c1ccc2c(CN)c[n-]c2c1 | 1416.3 |
| chloro | NCc1c[nH]c2cc(Cl)ccc12 | NCc1c[n-]c2cc(Cl)ccc12 | 1427.5 |
| acetoxy | CC(=O)Oc1ccc2c(CN)c[nH]c2c1 | CC(=O)Oc1ccc2c(CN)c[n-]c2c1 | 1428.1 |
| hydroxymethyl | NCc1c[nH]c2cc(CO)ccc12 | NCc1c[n-]c2cc(CO)ccc12 | 1433.7 |
| vinyl | C=Cc1ccc2c(CN)c[nH]c2c1 | C=Cc1ccc2c(CN)c[n-]c2c1 | 1437.2 |
| hydroxy | NCc1c[nH]c2cc(O)ccc12 | NCc1c[n-]c2cc(O)ccc12 | 1450.3 |
| tert-butyl | CC(C)(C)c1ccc2c(CN)c[nH]c2c1 | CC(C)(C)c1ccc2c(CN)c[n-]c2c1 | 1451.0 |
| H | NCc1c[nH]c2ccccc12 | NCc1c[n-]c2ccccc12 | 1451.3 |
| cyclopropyl | NCc1c[nH]c2cc(C3CC3)ccc12 | NCc1c[n-]c2cc(C3CC3)ccc12 | 1451.8 |
| methoxy | COc1ccc2c(CN)c[nH]c2c1 | COc1ccc2c(CN)c[n-]c2c1 | 1452.4 |
| ethyl | CCc1ccc2c(CN)c[nH]c2c1 | CCc1ccc2c(CN)c[n-]c2c1 | 1452.6 |
| amino | NCc1c[nH]c2cc(N)ccc12 | NCc1c[n-]c2cc(N)ccc12 | 1460.5 |